Isomers (calculated, gas phase, 298.15 K):

C12H15BO4 (±1.1 kJ/mol)

| isomer | relative enthalpy (kJ/mol) |
| --- | --- |
| C=C[C@@H](OC/C=C\B(O)O)Oc1ccccc1 | 1 |
| C=C[C@@H](OC/C=C/B(O)O)Oc1ccccc1 | 0 |

C6H10FNOS (±1.9 kJ/mol)

| isomer | relative enthalpy (kJ/mol) |
| --- | --- |
| O/N=C/C1(F)CCSCC1 | 212 |
| NC(=O)[C@@H]1CSCC[C@H]1F | 0 |

C7H7F2NO (±2 kJ/mol)

| isomer | relative enthalpy (kJ/mol) |
| --- | --- |
| FC(F)c1cc(C2CC2)on1 | 133 |
| N#CCCC(=O)/C=C/C(F)F | 0 |

C7H9ClO (±0.8 kJ/mol)

| isomer | relative enthalpy (kJ/mol) |
| --- | --- |
| C=CC/C=C\C(=O)CCl | 7 |
| C=CC/C=C/C(=O)CCl | 0 |

C12H13NO2 (±1 kJ/mol)

| isomer | relative enthalpy (kJ/mol) |
| --- | --- |
| O=C(/C=C\c1ccncc1)OCC1CC1 | 18 |
| O=C(/C=C/c1ccncc1)OCC1CC1 | 0 |

C15H25BN4O3 (±1.4 kJ/mol)

| isomer | relative enthalpy (kJ/mol) |
| --- | --- |
| CN[C@@]1(NO)c2ccc3c(c2[C@@H](B(O)O)C[C@H]1CN)C[C@@H](C)N3 | 37 |
| CN[C@@]1(NO)c2ccc3c(c2[C@H](B(O)O)C[C@@H]1CN)C[C@@H](C)N3 | 30 |
| CN[C@@]1(NO)c2ccc3c(c2[C@@H](B(O)O)C[C@@H]1CN)C[C@H](C)N3 | 29 |
| CN[C@@]1(NO)c2ccc3c(c2[C@@H](B(O)O)C[C@H]1CN)C[C@H](C)N3 | 0 |

C2H4FNO (±0.6 kJ/mol)

| isomer | relative enthalpy (kJ/mol) |
| --- | --- |
| O[N@@]1C[C@H]1F | 18 |
| O[N@@]1C[C@@H]1F | 0 |

C11H12O3 (±1 kJ/mol)

| isomer | relative enthalpy (kJ/mol) |
| --- | --- |
| C=C(C)COC(=O)/C=C\c1ccco1 | 13 |
| C=C(C)COC(=O)/C=C/c1ccco1 | 0 |